A relaxed molecule: calculated positions (bohr); atoms in no particular order

Positions:
H1 -3.399 -2.059 -0.265
C2 -2.151 -0.439 -0.537
N3 1.367 -4.720 -3.450
S4 -0.395 -0.156 2.426
C5 1.365 2.608 1.571
H6 2.368 2.240 -0.183
H7 2.687 2.950 3.107
H8 0.079 4.203 1.379
O9 1.404 -2.303 2.389
N10 -0.495 -0.724 -2.697
H11 -3.266 1.266 -0.804
N12 0.435 -2.870 -2.936

SMILES: C[S@](=O)CN=[N+]=[N-]